Relaxed molecules: computed positions (Å); atoms in the order of the SMILES, hydrogens last

atom x y z
C1 -1.115 -1.416 0.669
N2 -0.697 -0.025 0.754
C3 -1.574 0.721 1.640
C4 -0.647 0.624 -0.540
N5 0.167 -0.111 -1.471
C6 -0.137 0.159 -2.863
C7 1.493 -0.358 -1.166
C8 2.145 -0.263 0.011
Si9 1.678 0.264 1.724
H10 -1.124 -1.834 1.674
H11 -0.408 -1.977 0.063
H12 -2.118 -1.516 0.235
H13 -1.253 1.760 1.684
H14 -2.619 0.686 1.303
H15 -1.513 0.299 2.642
H16 -0.260 1.639 -0.378
H17 -1.651 0.707 -0.984
H18 0.074 1.196 -3.147
H19 0.458 -0.496 -3.495
H20 -1.190 -0.045 -3.054
H21 2.036 -0.721 -2.032
H22 3.184 -0.569 -0.072
H23 1.032 1.585 1.870
H24 3.012 0.459 2.362
H25 1.028 -0.760 2.573

SMILES: CN(C)CN(C)/C=C\[SiH3]

atom x y z
C1 1.822 -1.035 -1.515
C2 1.478 0.179 -1.090
C3 0.136 0.807 -1.356
C4 0.262 1.777 -2.518
O5 -0.119 2.919 -2.472
N6 -0.388 1.513 -0.223
C7 -1.006 0.824 0.796
C8 -0.984 -0.499 0.973
O9 -1.701 -1.028 2.056
C10 -0.944 -1.626 2.991
F11 -0.199 -2.617 2.488
F12 -0.106 -0.780 3.591
F13 -1.750 -2.134 3.906
H14 1.119 -1.666 -2.045
H15 2.808 -1.433 -1.333
H16 2.179 0.798 -0.541
H17 -0.552 0.017 -1.701
H18 0.732 1.356 -3.421
H19 -0.773 2.415 -0.457
H20 -1.531 1.436 1.516
H21 -0.479 -1.222 0.352

SMILES: C=C[C@H](C=O)N/C=C/OC(F)(F)F

atom x y z
C1 2.173 1.033 -1.822
C2 1.360 -0.020 -1.940
C3 1.429 -0.934 -3.127
C4 0.313 -0.391 -0.924
C5 0.226 0.513 0.296
C6 -0.837 0.132 1.338
C7 -0.759 1.150 2.474
C8 -0.570 -1.260 1.907
C9 -2.238 0.177 0.732
H10 2.905 1.250 -2.588
H11 2.133 1.700 -0.974
H12 2.195 -0.617 -3.832
H13 0.469 -0.960 -3.648
H14 1.648 -1.956 -2.814
H15 0.504 -1.423 -0.614
H16 -0.652 -0.417 -1.439
H17 1.200 0.531 0.796
H18 0.028 1.537 -0.034
H19 0.231 1.145 2.933
H20 -0.955 2.159 2.106
H21 -1.492 0.925 3.250
H22 -0.686 -2.035 1.150
H23 0.441 -1.328 2.312
H24 -1.271 -1.480 2.714
H25 -2.368 -0.582 -0.040
H26 -2.989 -0.004 1.502
H27 -2.439 1.154 0.288

SMILES: C=C(C)CCC(C)(C)C

atom x y z
C1 -0.423 1.155 5.181
C2 -0.883 1.337 4.082
C3 -1.414 1.534 2.735
C4 -0.669 0.681 1.715
C5 -1.231 0.872 0.331
O6 -2.186 1.525 0.042
O7 -0.460 0.164 -0.555
N8 -0.948 0.250 -1.885
C9 -0.161 -0.390 -2.656
C10 1.080 -1.113 -2.246
C11 1.767 -1.766 -3.414
O12 1.415 -1.712 -4.560
O13 2.859 -2.440 -3.010
H14 -0.026 1.005 6.154
H15 -2.475 1.287 2.716
H16 -1.338 2.585 2.460
H17 -0.739 -0.377 1.971
H18 0.393 0.924 1.701
H19 -0.451 -0.387 -3.698
H20 0.857 -1.872 -1.495
H21 1.781 -0.430 -1.764
H22 3.251 -2.830 -3.802

SMILES: C#CCCC(=O)O/N=C\CC(=O)O

atom x y z
C1 -0.731 1.309 3.944
C2 -0.966 0.833 2.724
C3 -0.068 1.078 1.556
C4 0.306 -0.184 0.822
O5 -0.114 -1.284 1.098
C6 1.299 -0.005 -0.336
O7 1.942 1.017 -0.413
C8 1.435 -1.135 -1.324
C9 0.681 -0.824 -2.622
C10 -0.818 -0.789 -2.439
O11 -1.127 0.292 -1.561
H12 0.149 1.902 4.155
H13 -1.409 1.118 4.762
H14 -1.845 0.228 2.543
H15 -0.543 1.725 0.810
H16 0.846 1.595 1.846
H17 2.496 -1.241 -1.541
H18 1.063 -2.058 -0.884
H19 0.920 -1.587 -3.363
H20 1.018 0.136 -3.017
H21 -1.310 -0.643 -3.403
H22 -1.163 -1.735 -2.009
H23 -2.061 0.251 -1.346

SMILES: C=CCC(=O)C(=O)CCCO

atom x y z
F1 -0.259 -4.382 -2.002
C2 0.329 -3.278 -1.553
C3 1.451 -3.207 -0.801
C4 1.784 -1.848 -0.502
C5 0.905 -0.968 -1.042
O6 0.964 0.388 -0.993
C7 0.097 1.035 -0.126
C8 0.009 2.413 -0.285
C9 -0.822 3.138 0.555
C10 -1.562 2.496 1.545
C11 -1.459 1.118 1.688
C12 -0.627 0.375 0.855
S13 -0.365 -1.748 -1.943
H14 2.006 -4.072 -0.476
H15 2.635 -1.537 0.082
H16 0.589 2.890 -1.060
H17 -0.894 4.210 0.435
H18 -2.210 3.063 2.196
H19 -2.027 0.610 2.455
H20 -0.545 -0.696 0.972

SMILES: Fc1ccc(Oc2ccccc2)s1